Computed electron affinities of radicals (gas phase, 298.15 K, machine-learned potential, ±0.5 kcal/mol):

| radical | anion | electron affinity (kcal/mol) |
| --- | --- | --- |
| [CH2]C(=O)NCOCC(=C)C | C=C(C)COCNC([CH2-])=O | 43.1 |
| C=C(C)COC[N]C(C)=O | C=C(C)COC[N-]C(C)=O | 67.6 |